Bond lengths and angles (computed, gas phase, atoms numbered as in the SMILES, hydrogens last)

**C=C[C@@H](c1cccs1)[S@@](C)=O**

bond,length (Å)
C1=C2,1.331
C2-C3,1.498
C3-C4,1.490
C4:C5,1.370
C5:C6,1.422
C6:C7,1.366
C7:S8,1.711
C3-S9,1.857
S9-C10,1.794
S9=O11,1.482
S8:C4,1.720
C1-H12,1.082
C1-H13,1.080
C2-H14,1.083
C3-H15,1.093
C5-H16,1.079
C6-H17,1.079
C7-H18,1.076
C10-H19,1.088
C10-H20,1.089
C10-H21,1.087

angle,value (degrees)
C1-C2-C3,123.3
C2-C3-C4,113.2
C2-C3-S9,106.0
C4-C3-S9,111.5
C3-C4-C5,128.3
C3-C4-S8,120.6
C5-C4-S8,111.0
C4-C5-C6,112.5
C5-C6-C7,112.7
C6-C7-S8,111.4
C7-S8-C4,92.3
C3-S9-C10,97.7
C3-S9-O11,106.9
C10-S9-O11,106.4

**Nc1ccc2ccc(CCC[C@@H]3CNC[C@H]4CC[C@@H]34)nc2c1**

bond,length (Å)
N1-C2,1.394
C2:C3,1.421
C3:C4,1.367
C4:C5,1.416
C5:C6,1.409
C6:C7,1.370
C7:C8,1.417
C8-C9,1.505
C9-C10,1.530
C10-C11,1.523
C11-C12,1.525
C12-C13,1.523
C13-N14,1.457
N14-C15,1.457
C15-C16,1.512
C16-C17,1.542
C17-C18,1.546
C18-C19,1.550
C8:N20,1.318
N20:C21,1.362
C21:C22,1.412
C22:C2,1.376
C21:C5,1.418
C19-C12,1.534
C19-C16,1.554
N1-H23,1.006
N1-H24,1.006
C3-H25,1.082
C4-H26,1.082
C6-H27,1.083
C7-H28,1.081
C9-H29,1.090
C9-H30,1.092
C10-H31,1.092
C10-H32,1.092
C11-H33,1.097
C11-H34,1.094
C12-H35,1.095
C13-H36,1.091
C13-H37,1.104
N14-H38,1.010
C15-H39,1.102
C15-H40,1.092
C16-H41,1.092
C17-H42,1.088
C17-H43,1.089
C18-H44,1.089
C18-H45,1.090
C19-H46,1.093
C22-H47,1.082

angle,value (degrees)
N1-C2-C3,118.6
N1-C2-C22,121.7
C3-C2-C22,119.6
C2-C3-C4,120.6
C3-C4-C5,120.7
C4-C5-C6,123.5
C4-C5-C21,118.8
C6-C5-C21,117.7
C5-C6-C7,119.2
C6-C7-C8,119.2
C7-C8-C9,120.7
C7-C8-N20,122.9
C9-C8-N20,116.3
C8-C9-C10,111.9

**Nc1ccc2ccc(CCC[C@@H]3CNC[C@H]4CC[C@H]34)nc2c1**

bond,length (Å)
N1-C2,1.394
C2:C3,1.419
C3:C4,1.367
C4:C5,1.415
C5:C6,1.410
C6:C7,1.368
C7:C8,1.419
C8-C9,1.501
C9-C10,1.530
C10-C11,1.526
C11-C12,1.526
C12-C13,1.542
C13-N14,1.467
N14-C15,1.471
C15-C16,1.508
C16-C17,1.542
C17-C18,1.561
C18-C19,1.544
C8:N20,1.317
N20:C21,1.365
C21:C22,1.411
C22:C2,1.376
C21:C5,1.417
C19-C12,1.518
C19-C16,1.526
N1-H23,1.006
N1-H24,1.006
C3-H25,1.082
C4-H26,1.082
C6-H27,1.083
C7-H28,1.082
C9-H29,1.092
C9-H30,1.090
C10-H31,1.093
C10-H32,1.092
C11-H33,1.094
C11-H34,1.090
C12-H35,1.094
C13-H36,1.091
C13-H37,1.101
N14-H38,1.010
C15-H39,1.101
C15-H40,1.090
C16-H41,1.092
C17-H42,1.088
C17-H43,1.090
C18-H44,1.088
C18-H45,1.090
C19-H46,1.098
C22-H47,1.082

angle,value (degrees)
N1-C2-C3,118.7
N1-C2-C22,121.7
C3-C2-C22,119.6
C2-C3-C4,120.6
C3-C4-C5,120.8
C4-C5-C6,123.4
C4-C5-C21,118.8
C6-C5-C21,117.8
C5-C6-C7,119.2
C6-C7-C8,119.3
C7-C8-C9,119.6
C7-C8-N20,123.0
C9-C8-N20,117.3
C8-C9-C10,110.9

**Clc1ccc(-c2ccc(Br)cc2)cc1**

bond,length (Å)
Cl1-C2,1.730
C2:C3,1.388
C3:C4,1.389
C4:C5,1.397
C5-C6,1.478
C6:C7,1.397
C7:C8,1.389
C8:C9,1.388
C9-Br10,1.888
C9:C11,1.388
C11:C12,1.389
C5:C13,1.397
C13:C14,1.389
C14:C2,1.388
C12:C6,1.397
C3-H15,1.080
C4-H16,1.081
C7-H17,1.082
C8-H18,1.080
C11-H19,1.080
C12-H20,1.082
C13-H21,1.081
C14-H22,1.080

angle,value (degrees)
Cl1-C2-C3,119.5
Cl1-C2-C14,119.5
C3-C2-C14,120.9
C2-C3-C4,119.2
C3-C4-C5,121.1
C4-C5-C6,120.9
C4-C5-C13,118.4
C6-C5-C13,120.7
C5-C6-C7,120.8
C5-C6-C12,120.8
C7-C6-C12,118.4
C6-C7-C8,121.1
C7-C8-C9,119.1
C8-C9-Br10,119.4